## Acidities, calculated (gas phase, 298.15 K, ±0.02 eV)

### O=C(O)C(O)c1ccc(CCO)[nH]1

{"ion_formed": "O=C([O-])C(O)c1ccc(CCO)[nH]1", "atom": "O", "deprotonation_enthalpy_ev": 13.999}
{"ion_formed": "O=C(O)C(O)c1ccc(CCO)[n-]1", "atom": "N", "deprotonation_enthalpy_ev": 14.422}
{"ion_formed": "O=C(O)[C-](O)c1ccc(CCO)[nH]1", "atom": "C", "deprotonation_enthalpy_ev": 15.079}

### CS(=O)(=O)COC(=O)C(O)S(C)(=O)=O

{"ion_formed": "CS(=O)(=O)COC(=O)C([O-])S(C)(=O)=O", "atom": "O", "deprotonation_enthalpy_ev": 14.367}
{"ion_formed": "CS(=O)(=O)COC(=O)[C-](O)S(C)(=O)=O", "atom": "C", "deprotonation_enthalpy_ev": 14.582}
{"ion_formed": "[CH2-]S(=O)(=O)C(O)C(=O)OCS(C)(=O)=O", "atom": "C", "deprotonation_enthalpy_ev": 15.010}
{"ion_formed": "[CH2-]S(=O)(=O)COC(=O)C(O)S(C)(=O)=O", "atom": "C", "deprotonation_enthalpy_ev": 15.032}
{"ion_formed": "CS(=O)(=O)[CH-]OC(=O)C(O)S(C)(=O)=O", "atom": "C", "deprotonation_enthalpy_ev": 15.219}